# Bonds broken and formed (computed, gas phase, 298.15 K, bond dissociation enthalpies in kJ/mol, machine-learned potential, ±2 kJ/mol)

COC(=O)c1cncc(C(N)=O)c1 + hydrogen, [H][H] → NC(=O)c1cncc(C=O)c1 + methanol, CO: ΔH 40 kJ/mol
  broken: C-O in COC(=O)c1cncc(C(N)=O)c1 425, H-H in hydrogen, [H][H] 435
  formed: C-H in NC(=O)c1cncc(C=O)c1 382, O-H in methanol, CO 438